Reaction energies, calculated (isolated molecules, 298.15 K, from a machine-learned potential, ±0.6 kcal/mol)

| reaction | type | reaction enthalpy (kcal/mol) |
| --- | --- | --- |
| CP(C)(=O)C1CCCC1 + ClCl -> CP(C)(=O)C1CCCC1Cl + Cl | chlorination of a saturated carbon | -31.7 |
| CP(C)(=O)C1CCCC1 + ClCl -> CP(=O)(CCl)C1CCCC1 + Cl | chlorination of a saturated carbon | -25.4 |
| CC1OCCCO1 + ClCl -> CC1(Cl)OCCCO1 + Cl | chlorination of a saturated carbon | -29.2 |
| CC1OCCCO1 + ClCl -> CC1OCCC(Cl)O1 + Cl | chlorination of a saturated carbon | -33.6 |
| N#CCCN=C=O + O -> NC(=O)CCN=C=O | addition of water to the C≡N bond | -18.5 |
| N#CCCN=C=O + ClCl -> N#CCC(Cl)N=C=O + Cl | chlorination of a saturated carbon | -27.8 |
| N#CCCN=C=O + ClCl -> N#CC(Cl)CN=C=O + Cl | chlorination of a saturated carbon | -23.6 |
| N#CCCN=C=O + C -> C#N + CCCN=C=O | exchange of groups with methane | 7.7 |
| NC(=O)c1cc(N)no1 + ClCl -> NC(=O)c1onc(N)c1Cl + Cl | chlorination of the aromatic ring | -24.2 |
| NC(=O)c1cc(N)no1 + O[N+](=O)[O-] -> NC(=O)c1onc(N)c1[N+](=O)[O-] + O | nitration of the aromatic ring with nitric acid | -22.1 |
| NC(=O)c1cc(N)no1 + C -> Cc1cc(N)no1 + NC=O | exchange of groups with methane | 5.9 |
| NC(=O)c1cc(N)no1 + O -> N + Nc1cc(C(=O)O)on1 | hydrolysis of the C(=O)-N bond | 4.9 |